Conformers (calculated, gas phase, atoms numbered as in the SMILES, hydrogens last, machine-learned potential, ±0.1 kcal/mol):

NC(=O)[C@@H]1[C@H](CO)CC[C@@H]1/N=C/c1ccccc1:

conformer: shape | ΔE (kcal/mol)
- 1: H19-N1-C2-O3 -9°; N1-C2-C4-C5 109°; C4-C5-C6-O7 54°; C5-C6-O7-H25 -77°; C9-C10-N11-C12 120°; hydrogen bond N1-H···N11 2.01 Å; hydrogen bond O7-H···O3 1.98 Å | 0.00
- 2: H19-N1-C2-O3 -6°; N1-C2-C4-C5 37°; C4-C5-C6-O7 -55°; C5-C6-O7-H25 -8°; C9-C10-N11-C12 129°; hydrogen bond N1-H···O7 1.91 Å; hydrogen bond O7-H···N11 1.85 Å | 0.42
- 3: H19-N1-C2-O3 -6°; N1-C2-C4-C5 120°; C4-C5-C6-O7 -76°; C5-C6-O7-H25 74°; C9-C10-N11-C12 113°; hydrogen bond N1-H···N11 1.95 Å; hydrogen bond O7-H···O3 1.87 Å | 1.57
- 4: H19-N1-C2-O3 7°; N1-C2-C4-C5 107°; C4-C5-C6-O7 82°; C5-C6-O7-H25 -54°; C9-C10-N11-C12 99°; hydrogen bond N1-H···N11 1.99 Å; hydrogen bond O7-H···O3 1.98 Å | 3.25
- 5: H19-N1-C2-O3 -10°; N1-C2-C4-C5 111°; C4-C5-C6-O7 172°; C5-C6-O7-H25 177°; C9-C10-N11-C12 121°; hydrogen bond N1-H···N11 2.00 Å | 4.32

CC(C)c1cc(-c2ccc([N+](=O)[O-])cc2)no1:

- 1: C1-C2-C4-C5 117°; C5-C6-C7-C8 4°; C9-C10-N11-O12 179° | 0.00
- 2: C1-C2-C4-C5 118°; C5-C6-C7-C8 -180°; C9-C10-N11-O12 0° | 0.33

C(=C/c1ccco1)/C=N/[C@@H]1CO1:

- 1: C1-C2-C3-C4 180°; C2-C1-C8-N9 -180°; C8-N9-C10-C11 78° | 0.00
- 2: C1-C2-C3-C4 179°; C2-C1-C8-N9 180°; C8-N9-C10-C11 76° | 0.00
- 3: C1-C2-C3-C4 179°; C2-C1-C8-N9 -179°; C8-N9-C10-C11 -150° | 1.22

COCNC(=O)[C@@H](N)[N+](=O)[O-]:

- 1: C1-O2-C3-N4 -71°; O2-C3-N4-C5 100°; C3-N4-C5-O6 4°; N4-C5-C7-N8 28°; C5-C7-N8-H19 71° | 0.00
- 2: C1-O2-C3-N4 71°; O2-C3-N4-C5 -101°; C3-N4-C5-O6 -3°; N4-C5-C7-N8 26°; C5-C7-N8-H19 -168° | 0.32
- 3: C1-O2-C3-N4 -178°; O2-C3-N4-C5 100°; C3-N4-C5-O6 2°; N4-C5-C7-N8 167°; C5-C7-N8-H19 36° | 1.38
- 4: C1-O2-C3-N4 176°; O2-C3-N4-C5 -92°; C3-N4-C5-O6 -9°; N4-C5-C7-N8 24°; C5-C7-N8-H19 -168° | 1.99

CC(C)(C)/C=C(/O)CCC(=O)O:

- 1: C1-C2-C5-C6 -67°; C5-C6-O7-H23 171°; C5-C6-C8-C9 -105°; C6-C8-C9-C10 -77°; C8-C9-C10-O11 4°; hydrogen bond O7-H···O11 1.89 Å | 0.00
- 2: C1-C2-C5-C6 -175°; C5-C6-O7-H23 -1°; C5-C6-C8-C9 110°; C6-C8-C9-C10 179°; C8-C9-C10-O11 2° | 0.80
- 3: C1-C2-C5-C6 117°; C5-C6-O7-H23 157°; C5-C6-C8-C9 -94°; C6-C8-C9-C10 -72°; C8-C9-C10-O11 0°; hydrogen bond O7-H···O11 1.91 Å | 0.93
- 4: C1-C2-C5-C6 173°; C5-C6-O7-H23 0°; C5-C6-C8-C9 139°; C6-C8-C9-C10 -68°; C8-C9-C10-O11 -25° | 1.52
- 5: C1-C2-C5-C6 -180°; C5-C6-O7-H23 -4°; C5-C6-C8-C9 124°; C6-C8-C9-C10 -67°; C8-C9-C10-O11 100° | 2.16